Interaction energies, calculated (isolated molecules, molecules kept rigid in the shapes that they have in contact, zero with the same shapes far apart, ±0.4 kJ/mol)

**CC(=O)S and C1CCOC1 (tetrahydrofuran), S···O**

| distance (Å) | interaction energy (kJ/mol) |
| --- | --- |
| 2.85 | -12 |
| 3.05 | -28 |
| 3.25 | -32 |
| 3.45 | -30 |
| 3.65 | -26 |
| 3.95 | -20 |
| 4.25 | -14 |
| 4.75 | -8 |
| 5.25 | -5 |
| 6.25 | -2 |
| 7.25 | -1 |
| 9.25 | 0 |

**BrCCC1CC1 and c1ccoc1 (furan), Br···H**

| distance (Å) | interaction energy (kJ/mol) |
| --- | --- |
| 2.54 | -11 |
| 2.74 | -17 |
| 2.94 | -19 |
| 3.14 | -18 |
| 3.34 | -16 |
| 3.64 | -13 |
| 3.94 | -10 |
| 4.44 | -6 |
| 4.94 | -4 |
| 5.94 | -2 |
| 6.94 | -1 |
| 8.94 | 0 |

**C[C@@H](N)Cl and C=C (ethylene), Cl···C**

| distance (Å) | interaction energy (kJ/mol) |
| --- | --- |
| 3.35 | -8 |
| 3.55 | -12 |
| 3.75 | -13 |
| 3.95 | -13 |
| 4.15 | -11 |
| 4.45 | -9 |
| 4.75 | -7 |
| 5.25 | -4 |
| 5.75 | -2 |
| 6.75 | -1 |
| 7.75 | 0 |
| 9.75 | 0 |